Effects of one substituent, computed (gas phase, 298.15 K, ±0.02 eV)

**Bond dissociation enthalpy**

substituent     molecule                 product                          bond dissociation enthalpy (eV)
tert-butyl      CN(C)NC(C(=O)O)C(C)(C)C  CN(C)[N]C(C(=O)O)C(C)(C)C + [H]  3.503
H               CN(C)NCC(=O)O            CN(C)[N]CC(=O)O + [H]            3.570
chloro          CN(C)NC(Cl)C(=O)O        CN(C)[N]C(Cl)C(=O)O + [H]        3.760
dihydroxyboryl  CN(C)NC(B(O)O)C(=O)O     CN(C)[N]C(B(O)O)C(=O)O + [H]     3.535
difluoromethyl  CN(C)NC(C(=O)O)C(F)F     CN(C)[N]C(C(=O)O)C(F)F + [H]     3.538
methylthio      CSC(NN(C)C)C(=O)O        CSC([N]N(C)C)C(=O)O + [H]        3.441

substituent     molecule                    product                             bond dissociation enthalpy (eV)
phenoxy         FC(F)(F)OC=C=CCOc1ccccc1    FC(F)(F)OC=C=[C]COc1ccccc1 + [H]    3.823
acetamido       CC(=O)NCC=C=COC(F)(F)F      CC(=O)NC[C]=C=COC(F)(F)F + [H]      3.912
4-methylphenyl  Cc1ccc(CC=C=COC(F)(F)F)cc1  Cc1ccc(C[C]=C=COC(F)(F)F)cc1 + [H]  3.790
H               CC=C=COC(F)(F)F             C[C]=C=COC(F)(F)F + [H]             3.724
tert-butyl      CC(C)(C)CC=C=COC(F)(F)F     CC(C)(C)C[C]=C=COC(F)(F)F + [H]     3.701
cyanomethyl     N#CCCC=C=COC(F)(F)F         N#CCC[C]=C=COC(F)(F)F + [H]         3.831

**Proton affinity**

substituent     molecule               product                     proton affinity (eV)
H               CC#CCCCO               CC#CCCC[OH2+]               8.706
methylthio      CC#CCC(CO)SC           CC#CCC(C[OH2+])SC           8.798
hydroxy         CC#CCC(O)CO            CC#CCC(O)C[OH2+]            8.719
cyanomethyl     CC#CCC(CO)CC#N         CC#CCC(C[OH2+])CC#N         8.639
2-thienyl       CC#CCC(CO)c1cccs1      CC#CCC(C[OH2+])c1cccs1      8.862
chloro          CC#CCC(Cl)CO           CC#CCC(Cl)C[OH2+]           8.521
silyl           CC#CCC([SiH3])CO       CC#CCC([SiH3])C[OH2+]       8.757
4-fluorophenyl  CC#CCC(CO)c1ccc(F)cc1  CC#CCC(C[OH2+])c1ccc(F)cc1  8.803